## Isomers (computed, gas phase, 298.15 K)

### C5H9NO5 (±0.5 kcal/mol)

isomer,ΔH relative to the lowest isomer listed (kcal/mol)
O=C(O)COC(=O)NCCO,0.0
CC(=O)OC[C@H](CO)[N+](=O)[O-],75.8
CC(=O)O[C@H](CO)C[N+](=O)[O-],77.0
COC(=O)[C@H](CO)C[N+](=O)[O-],79.8

### C9H10O3 (±0.2 kcal/mol)

isomer,ΔH relative to the lowest isomer listed (kcal/mol)
CC(=O)O/C=C\Cc1ccco1,0.0
CC(=O)O/C=C/Cc1ccco1,0.5

### C10H9ClFNO (±0.2 kcal/mol)

isomer,ΔH relative to the lowest isomer listed (kcal/mol)
O=C1N[C@H](CF)[C@@H]1c1ccc(Cl)cc1,0.0
O=C1N[C@H](CF)[C@H]1c1ccc(Cl)cc1,0.1

### C11H14O (±0.5 kcal/mol)

isomer,ΔH relative to the lowest isomer listed (kcal/mol)
O=CCCCCc1ccccc1,0.0
c1ccc(C2CCOCC2)cc1,0.5
C=C(C)[C@H](CO)c1ccccc1,8.8
O[C@H]1CC[C@@H]1Cc1ccccc1,12.4
C=CCCc1cccc(CO)c1,12.4
C=CCCCOc1ccccc1,17.7
OC[C@H](c1ccccc1)C1CC1,17.8
C=C/C=C/C=C/C=C/CC(C)=O,36.9
C=C/C=C(\C(=C)C)C(=O)C1CC1,48.0
C=CC[C@@H]1C=C[C@H]([C@H]2CO2)C=C1,58.5
C#CC/C=C/C(=O)CC1CCC1,67.3
C#CC/C=C\OCC(=C)CC=C,87.1

### C12H12 (±0.2 kcal/mol)

isomer,ΔH relative to the lowest isomer listed (kcal/mol)
C#CC/C=C/Cc1ccccc1,0.0
C#CC/C=C\Cc1ccccc1,1.7

### C15H21N2O2P (±0.3 kcal/mol)

isomer,ΔH relative to the lowest isomer listed (kcal/mol)
CP(C)[C@H]1CNC[C@@H](COc2cnc3ccoc3c2)C1,0.0
CP(C)[C@H]1CNC[C@H](COc2cnc3ccoc3c2)C1,2.3